Reaction energies, computed (isolated molecules, 298.15 K, ±0.02 eV)

reaction: type | ΔH (eV)
- CC#CC=CC=CO + water, O = CC#CC=CCC(O)O: addition of water to the C=C bond | -0.480
- CC#CCC(=O)N=[N+]=[N-] = CC#CCN=C=O + nitrogen, N#N: rearrangement of the acyl azide to the isocyanate | -2.253